**Conformers (calculated, isolated molecules, atoms numbered as in the SMILES, hydrogens last, machine-learned potential, ±0.004 eV)**

C=Cc1cccc(C(=O)NCCN)c1:

conformer	shape	energy above the lowest (eV)
1	C1-C2-C3-C4 6°; C6-C7-C8-O9 160°; C7-C8-N10-C11 -176°; C8-N10-C11-C12 -165°; N10-C11-C12-N13 -55°	0.000
2	C1-C2-C3-C4 178°; C6-C7-C8-O9 163°; C7-C8-N10-C11 -178°; C8-N10-C11-C12 140°; N10-C11-C12-N13 55°	0.008
3	C1-C2-C3-C4 -9°; C6-C7-C8-O9 -179°; C7-C8-N10-C11 -179°; C8-N10-C11-C12 -150°; N10-C11-C12-N13 -56°	0.012
4	C1-C2-C3-C4 -172°; C6-C7-C8-O9 21°; C7-C8-N10-C11 175°; C8-N10-C11-C12 -135°; N10-C11-C12-N13 -55°	0.014
5	C1-C2-C3-C4 -175°; C6-C7-C8-O9 158°; C7-C8-N10-C11 -177°; C8-N10-C11-C12 80°; N10-C11-C12-N13 57°	0.047

C=CC[P@@H]c1ccc(N)cc1:

conformer	shape	energy above the lowest (eV)
1	C1-C2-C3-P4 104°; C2-C3-P4-C5 -57°; C3-P4-C5-C6 83°; C7-C8-N9-H20 26°	0.000
2	C1-C2-C3-P4 -111°; C2-C3-P4-C5 -52°; C3-P4-C5-C6 86°; C7-C8-N9-H20 26°	0.011
3	C1-C2-C3-P4 -105°; C2-C3-P4-C5 76°; C3-P4-C5-C6 72°; C7-C8-N9-H20 157°	0.011
4	C1-C2-C3-P4 -112°; C2-C3-P4-C5 -52°; C3-P4-C5-C6 85°; C7-C8-N9-H20 -156°	0.013
5	C1-C2-C3-P4 112°; C2-C3-P4-C5 -173°; C3-P4-C5-C6 -110°; C7-C8-N9-H20 -156°	0.030

N#CC/C=C/C(=O)CC(N)=O:

conformer	shape	energy above the lowest (eV)
1	C2-C3-C4-C5 -3°; C4-C5-C6-O7 167°; C5-C6-C8-C9 82°; C6-C8-C9-N10 69°; C8-C9-N10-H18 -172°	0.000
2	C2-C3-C4-C5 0°; C4-C5-C6-O7 0°; C5-C6-C8-C9 163°; C6-C8-C9-N10 27°; C8-C9-N10-H18 -176°; hydrogen bond N10-H···O7 1.96 Å	0.018
3	C2-C3-C4-C5 -1°; C4-C5-C6-O7 177°; C5-C6-C8-C9 -162°; C6-C8-C9-N10 -27°; C8-C9-N10-H18 176°; hydrogen bond N10-H···O7 1.95 Å	0.051
4	C2-C3-C4-C5 120°; C4-C5-C6-O7 165°; C5-C6-C8-C9 82°; C6-C8-C9-N10 66°; C8-C9-N10-H18 -172°	0.069
5	C2-C3-C4-C5 124°; C4-C5-C6-O7 -3°; C5-C6-C8-C9 145°; C6-C8-C9-N10 40°; C8-C9-N10-H18 -175°; hydrogen bond N10-H···O7 2.01 Å	0.082

N#CC/C=C\C(=O)CC(N)=O:

conformer	shape	energy above the lowest (eV)
1	C2-C3-C4-C5 -178°; C4-C5-C6-O7 0°; C5-C6-C8-C9 151°; C6-C8-C9-N10 36°; C8-C9-N10-H18 -175°; hydrogen bond N10-H···O7 1.99 Å	0.000
2	C2-C3-C4-C5 163°; C4-C5-C6-O7 12°; C5-C6-C8-C9 -146°; C6-C8-C9-N10 -39°; C8-C9-N10-H18 175°; hydrogen bond N10-H···O7 2.01 Å	0.002
3	C2-C3-C4-C5 -168°; C4-C5-C6-O7 -8°; C5-C6-C8-C9 162°; C6-C8-C9-N10 27°; C8-C9-N10-H18 -177°; hydrogen bond N10-H···O7 1.97 Å	0.003
4	C2-C3-C4-C5 58°; C4-C5-C6-O7 22°; C5-C6-C8-C9 69°; C6-C8-C9-N10 48°; C8-C9-N10-H18 -177°	0.015
5	C2-C3-C4-C5 167°; C4-C5-C6-O7 11°; C5-C6-C8-C9 -67°; C6-C8-C9-N10 -94°; C8-C9-N10-H18 174°	0.028